# Computed conformers (gas phase, atoms numbered as in the SMILES, hydrogens last, ±0.4 kJ/mol)

## CCc1cccc(/C=C/[N+](=O)[O-])c1

conformer: shape | relative energy (kJ/mol)
1: C1-C2-C3-C4 87°; C6-C7-C8-C9 -179°; C8-C9-N10-O11 180° | 0.00
2: C1-C2-C3-C4 92°; C6-C7-C8-C9 -1°; C8-C9-N10-O11 0° | 0.06
3: C1-C2-C3-C4 84°; C6-C7-C8-C9 4°; C8-C9-N10-O11 -180° | 0.13

## CCc1cccc(/C=C\[N+](=O)[O-])c1

1: C1-C2-C3-C4 95°; C6-C7-C8-C9 -149°; C8-C9-N10-O11 36° | 0.00
2: C1-C2-C3-C4 -83°; C6-C7-C8-C9 -149°; C8-C9-N10-O11 31° | 1.10
3: C1-C2-C3-C4 -87°; C6-C7-C8-C9 35°; C8-C9-N10-O11 30° | 1.67
4: C1-C2-C3-C4 -91°; C6-C7-C8-C9 -34°; C8-C9-N10-O11 -30° | 1.98

## CN(C)/C=C/c1cccc(C2CC2)c1

1: C1-N2-C4-C5 -147°; C4-C5-C6-C7 -161°; C9-C10-C11-C12 -35° | 0.00
2: C1-N2-C4-C5 145°; C4-C5-C6-C7 -25°; C9-C10-C11-C12 -146° | 0.27
3: C1-N2-C4-C5 146°; C4-C5-C6-C7 160°; C9-C10-C11-C12 -59° | 3.89
4: C1-N2-C4-C5 6°; C4-C5-C6-C7 -25°; C9-C10-C11-C12 -127° | 4.19
5: C1-N2-C4-C5 145°; C4-C5-C6-C7 -25°; C9-C10-C11-C12 124° | 4.23